Heats of reaction, computed (gas phase, 298.15 K, ±0.8 kcal/mol):

reaction	type	reaction enthalpy (kcal/mol)	Gibbs energy of reaction (kcal/mol)
C=Cc1cccc(OC)c1 + propionic acid, CCC(=O)O -> COc1cccc(C=CCC(=O)O)c1 + methane, C	reverse of the exchange of groups with methane	-4.0	-1.4
NC(Cl)c1cnc([N+](=O)[O-])nc1 + hydrogen chloride, Cl -> NCc1cnc([N+](=O)[O-])nc1 + chlorine, ClCl	reverse of the chlorination of a saturated carbon	32.4	31.4
CN=C1CCC(OC)CC1C(=O)O + water, O -> COC1CCC(=O)C(C(=O)O)C1 + methylamine, CN	reverse of the imine formation with methylamine	1.8	0.9